Calculated forces (±0.2 kcal/mol/Å), one bond to hydrogen stretched or pressed. Atoms in the order of the SMILES, hydrogens last

molecule                        bond    relaxed length (Å)  length (Å)  force on H, away from its neighbour (kcal/mol/Å)  energy above the relaxed shape (kcal/mol)
NC[C@@](N)(O)Cc1ccccc1          C9–H23  1.080               1.405       -109.5                                            24.0
NC[C@@H]1C[C@H]1/C=C/CCl        N1–H11  1.011               1.213       -109.6                                            13.7
CC#C[C@@H](O)[C@H](O)CC(N)=O    C1–H14  1.088               1.000       87.2                                              3.5
C=CO[C@@H](/C=C\S(C)(=O)=O)CCO  C1–H15  1.078               1.403       -111.7                                            24.4
CO[C@@H]1CCC[C@H]1P(=O)(O)O     C5–H19  1.088               0.958       146.2                                             8.4
CSCSCF                          C5–H13  1.088               1.414       -101.8                                            22.6